Computed bond strengths of CC(S)CCS (gas phase, 298.15 K, machine-learned potential, ±0.018 eV):

| bond | radicals formed | bond dissociation enthalpy (eV) |
| --- | --- | --- |
| C-H | [CH2]C(S)CCS + hydrogen atom ([H]) | 4.371 |
| C-H | CC(S)[CH]CS + hydrogen atom ([H]) | 4.218 |
| C-H | CC(S)C[CH]S + hydrogen atom ([H]) | 4.104 |
| C-H | C[C](S)CCS + hydrogen atom ([H]) | 4.050 |
| S-H | CC([S])CCS + hydrogen atom ([H]) | 3.799 |
| S-H | CC(S)CC[S] + hydrogen atom ([H]) | 3.766 |
| C-C | methyl radical ([CH3]) + S[CH]CCS | 3.644 |
| C-C | C[CH]S + [CH2]CS | 3.603 |
| C-C | [CH2]C(C)S + [CH2]S | 3.599 |
| C-S | [CH2]CC(C)S + sulfanyl radical ([SH]) | 3.266 |
| C-S | C[CH]CCS + sulfanyl radical ([SH]) | 3.234 |